Computed conformers (gas phase, atoms numbered as in the SMILES, hydrogens last, ±0.1 kcal/mol)

**NC[C@@H]1C[C@@H]1O**

| conformer | shape | energy above the lowest (kcal/mol) |
| --- | --- | --- |
| 1 | H7-N1-C2-C3 179°; N1-C2-C3-C4 129°; C4-C5-O6-H15 -114°; hydrogen bond O6-H···N1 2.08 Å | 0.00 |
| 2 | H7-N1-C2-C3 -76°; N1-C2-C3-C4 28°; C4-C5-O6-H15 -47°; hydrogen bond O6-H···N1 1.96 Å | 0.90 |
| 3 | H7-N1-C2-C3 -67°; N1-C2-C3-C4 150°; C4-C5-O6-H15 72° | 1.64 |
| 4 | H7-N1-C2-C3 59°; N1-C2-C3-C4 145°; C4-C5-O6-H15 72° | 1.81 |
| 5 | H7-N1-C2-C3 56°; N1-C2-C3-C4 -81°; C4-C5-O6-H15 74° | 2.95 |

**NC[C@@H]1C[C@H]1O**

| conformer | shape | energy above the lowest (kcal/mol) |
| --- | --- | --- |
| 1 | H7-N1-C2-C3 -62°; N1-C2-C3-C4 -80°; C4-C5-O6-H15 -76° | 0.00 |
| 2 | H7-N1-C2-C3 177°; N1-C2-C3-C4 154°; C4-C5-O6-H15 140° | 0.02 |
| 3 | H7-N1-C2-C3 -59°; N1-C2-C3-C4 159°; C4-C5-O6-H15 -72° | 0.08 |
| 4 | H7-N1-C2-C3 -56°; N1-C2-C3-C4 154°; C4-C5-O6-H15 146° | 0.14 |
| 5 | H7-N1-C2-C3 55°; N1-C2-C3-C4 -78°; C4-C5-O6-H15 146° | 0.15 |